**Calculated enthalpies of homolysis of CC(=O)CCP(=O)(O)O (gas phase, 298.15 K, machine-learned potential, ±0.5 kcal/mol)**

bond,radicals formed,enthalpy of homolysis (kcal/mol)
C-C,acetyl radical (C[C]=O) + [CH2]CP(=O)(O)O,86.9
C-C,methyl radical ([CH3]) + O=[C]CCP(=O)(O)O,88.1
C-C,[CH2]C(C)=O + [CH2]P(=O)(O)O,88.2
C-H,CC(=O)[CH]CP(=O)(O)O + hydrogen atom ([H]),91.8
C-P,[CH2]CC(C)=O + O=[P](O)O,95.8
C-H,[CH2]C(=O)CCP(=O)(O)O + hydrogen atom ([H]),96.6
C-H,CC(=O)C[CH]P(=O)(O)O + hydrogen atom ([H]),99.7
O-H,CC(=O)CCP([O])(=O)O + hydrogen atom ([H]),115.5
O-P,CC(=O)CC[P](=O)O + hydroxyl radical ([OH]),122.7